**Conformers of O=C(O[C@H]1C[C@H]2CCS[C@@H]2[C@@H]([N+](=O)[O-])O1)C1CCNCC1, calculated (isolated molecules, atoms numbered as in the SMILES, hydrogens last, machine-learned potential, ±0.1 kcal/mol)**

conformer: shape | ΔE (kcal/mol)
1: O1-C2-O3-C4 -11°; C2-O3-C4-C5 155°; C10-C11-N12-O13 -45°; O1-C2-C16-C17 31° | 0.00
2: O1-C2-O3-C4 -12°; C2-O3-C4-C5 153°; C10-C11-N12-O13 -45°; O1-C2-C16-C17 -51° | 0.75
3: O1-C2-O3-C4 -5°; C2-O3-C4-C5 158°; C10-C11-N12-O13 -104°; O1-C2-C16-C17 12°; O3 on C4 equatorial; C7 on C6 equatorial; S9 on C10 equatorial; N12 on C11 equatorial; C2 on C16 equatorial | 1.84
4: O1-C2-O3-C4 -5°; C2-O3-C4-C5 158°; C10-C11-N12-O13 -103°; O1-C2-C16-C17 -122°; O3 on C4 equatorial; C7 on C6 equatorial; S9 on C10 equatorial; N12 on C11 equatorial; C2 on C16 equatorial | 2.34
5: O1-C2-O3-C4 -1°; C2-O3-C4-C5 86°; C10-C11-N12-O13 60°; O1-C2-C16-C17 -96°; O3 on C4 equatorial; C7 on C6 equatorial; S9 on C10 equatorial; N12 on C11 equatorial; C2 on C16 equatorial | 3.40